# Conformers (computed, isolated molecules, atoms numbered as in the SMILES, hydrogens last, ±0.4 kJ/mol)

## CC(=O)OCNC(=O)[C@H](N)[S@](C)=O

| conformer | shape | relative energy (kJ/mol) |
| --- | --- | --- |
| 1 | C1-C2-O4-C5 180°; C2-O4-C5-N6 -70°; O4-C5-N6-C7 -89°; C5-N6-C7-O8 -7°; N6-C7-C9-N10 13°; hydrogen bond N10-H···O13 2.18 Å | 0.0 |
| 2 | C1-C2-O4-C5 177°; C2-O4-C5-N6 -179°; O4-C5-N6-C7 85°; C5-N6-C7-O8 6°; N6-C7-C9-N10 -17° | 7.0 |
| 3 | C1-C2-O4-C5 -178°; C2-O4-C5-N6 179°; O4-C5-N6-C7 -91°; C5-N6-C7-O8 -4°; N6-C7-C9-N10 -24° | 7.3 |
| 4 | C1-C2-O4-C5 179°; C2-O4-C5-N6 -178°; O4-C5-N6-C7 92°; C5-N6-C7-O8 3°; N6-C7-C9-N10 18°; hydrogen bond N10-H···O13 2.19 Å | 9.3 |
| 5 | C1-C2-O4-C5 -180°; C2-O4-C5-N6 72°; O4-C5-N6-C7 89°; C5-N6-C7-O8 4°; N6-C7-C9-N10 72°; hydrogen bond N6-H···O13 2.11 Å | 10.0 |

## CC(=O)OCNC(=O)[C@H](N)[S@@](C)=O

| conformer | shape | relative energy (kJ/mol) |
| --- | --- | --- |
| 1 | C1-C2-O4-C5 -178°; C2-O4-C5-N6 -69°; O4-C5-N6-C7 -94°; C5-N6-C7-O8 -4°; N6-C7-C9-N10 -16° | 0.0 |
| 2 | C1-C2-O4-C5 171°; C2-O4-C5-N6 -65°; O4-C5-N6-C7 -78°; C5-N6-C7-O8 -23°; N6-C7-C9-N10 15° | 2.7 |
| 3 | C1-C2-O4-C5 177°; C2-O4-C5-N6 -76°; O4-C5-N6-C7 -87°; C5-N6-C7-O8 -8°; N6-C7-C9-N10 58°; hydrogen bond N6-H···O13 2.08 Å | 9.6 |
| 4 | C1-C2-O4-C5 179°; C2-O4-C5-N6 -178°; O4-C5-N6-C7 86°; C5-N6-C7-O8 7°; N6-C7-C9-N10 -15° | 10.0 |
| 5 | C1-C2-O4-C5 -179°; C2-O4-C5-N6 178°; O4-C5-N6-C7 -88°; C5-N6-C7-O8 -6°; N6-C7-C9-N10 -21° | 10.0 |

## CC(=O)OCNC(=O)[C@H](N)[SiH3]

| conformer | shape | relative energy (kJ/mol) |
| --- | --- | --- |
| 1 | C1-C2-O4-C5 178°; C2-O4-C5-N6 -70°; O4-C5-N6-C7 -87°; C5-N6-C7-O8 -9°; N6-C7-C9-N10 13° | 0.0 |
| 2 | C1-C2-O4-C5 179°; C2-O4-C5-N6 70°; O4-C5-N6-C7 92°; C5-N6-C7-O8 4°; N6-C7-C9-N10 -10° | 2.6 |
| 3 | C1-C2-O4-C5 -178°; C2-O4-C5-N6 178°; O4-C5-N6-C7 -85°; C5-N6-C7-O8 -9°; N6-C7-C9-N10 13° | 9.3 |
| 4 | C1-C2-O4-C5 177°; C2-O4-C5-N6 -180°; O4-C5-N6-C7 86°; C5-N6-C7-O8 6°; N6-C7-C9-N10 -10° | 11.2 |
| 5 | C1-C2-O4-C5 -178°; C2-O4-C5-N6 178°; O4-C5-N6-C7 -89°; C5-N6-C7-O8 -6°; N6-C7-C9-N10 -16°; hydrogen bond N6-H···N10 2.16 Å | 11.5 |

## CC(=O)OCNC(=O)[C@H](N)c1ccc(C)cc1

| conformer | shape | relative energy (kJ/mol) |
| --- | --- | --- |
| 1 | C1-C2-O4-C5 174°; C2-O4-C5-N6 -66°; O4-C5-N6-C7 -75°; C5-N6-C7-O8 -19°; N6-C7-C9-N10 29° | 0.0 |
| 2 | C1-C2-O4-C5 180°; C2-O4-C5-N6 -69°; O4-C5-N6-C7 -93°; C5-N6-C7-O8 -6°; N6-C7-C9-N10 150° | 5.5 |
| 3 | C1-C2-O4-C5 -179°; C2-O4-C5-N6 -70°; O4-C5-N6-C7 -93°; C5-N6-C7-O8 -3°; N6-C7-C9-N10 -11° | 10.4 |
| 4 | C1-C2-O4-C5 -177°; C2-O4-C5-N6 176°; O4-C5-N6-C7 -85°; C5-N6-C7-O8 -9°; N6-C7-C9-N10 23° | 13.3 |
| 5 | C1-C2-O4-C5 178°; C2-O4-C5-N6 -67°; O4-C5-N6-C7 -83°; C5-N6-C7-O8 -14°; N6-C7-C9-N10 75° | 13.7 |

## CC(=O)OCNC(=O)[C@H](N)c1ccccc1

| conformer | shape | relative energy (kJ/mol) |
| --- | --- | --- |
| 1 | C1-C2-O4-C5 175°; C2-O4-C5-N6 -66°; O4-C5-N6-C7 -77°; C5-N6-C7-O8 -18°; N6-C7-C9-N10 26° | 0.0 |
| 2 | C1-C2-O4-C5 -177°; C2-O4-C5-N6 68°; O4-C5-N6-C7 90°; C5-N6-C7-O8 8°; N6-C7-C9-N10 158° | 4.8 |
| 3 | C1-C2-O4-C5 -177°; C2-O4-C5-N6 67°; O4-C5-N6-C7 81°; C5-N6-C7-O8 16°; N6-C7-C9-N10 -172° | 7.1 |
| 4 | C1-C2-O4-C5 -180°; C2-O4-C5-N6 -69°; O4-C5-N6-C7 -93°; C5-N6-C7-O8 -6°; N6-C7-C9-N10 175° | 10.7 |
| 5 | C1-C2-O4-C5 -180°; C2-O4-C5-N6 -69°; O4-C5-N6-C7 -95°; C5-N6-C7-O8 -5°; N6-C7-C9-N10 175° | 10.7 |

## CC(C)(C)[C@H](N)C(=O)NCC1CCC1

| conformer | shape | relative energy (kJ/mol) |
| --- | --- | --- |
| 1 | C1-C2-C5-N6 69°; C2-C5-N6-H25 55°; C2-C5-C7-O8 -77°; C5-C7-N9-C10 -173°; C7-N9-C10-C11 85° | 0.0 |
| 2 | C1-C2-C5-N6 -178°; C2-C5-N6-H25 52°; C2-C5-C7-O8 -82°; C5-C7-N9-C10 178°; C7-N9-C10-C11 98° | 0.1 |
| 3 | C1-C2-C5-N6 63°; C2-C5-N6-H25 54°; C2-C5-C7-O8 -82°; C5-C7-N9-C10 -176°; C7-N9-C10-C11 100° | 1.0 |
| 4 | C1-C2-C5-N6 176°; C2-C5-N6-H25 161°; C2-C5-C7-O8 83°; C5-C7-N9-C10 174°; C7-N9-C10-C11 -80° | 4.2 |
| 5 | C1-C2-C5-N6 -173°; C2-C5-N6-H25 171°; C2-C5-C7-O8 -81°; C5-C7-N9-C10 -179°; C7-N9-C10-C11 -86° | 4.7 |